## Isomers (calculated, gas phase, 298.15 K)

### C4H4F3NO3S (±0.5 kcal/mol)

isomer: relative enthalpy (kcal/mol)
O=C(COC(F)(F)F)O/N=C\S: 0.0
O=C(CS)O/N=C\OC(F)(F)F: 2.1

### C5H9ClN2O (±0.19 kcal/mol)

C/N=C(\CCCl)C(N)=O: 0.0
C/N=C(/CCCl)C(N)=O: 5.3

### C9H10ClNO (±0.5 kcal/mol)

Nc1ccc(C(=O)CCCl)cc1: 0.0
NCC(=O)Cc1ccc(Cl)cc1: 8.9
N[C@@H](CC=O)c1ccc(Cl)cc1: 11.7
Nc1ccc(/C=C(\O)CCl)cc1: 11.8
O/C(=C\CCl)Cc1ccncc1: 19.7
O/N=C(\Cl)CCc1ccccc1: 39.6

### C7H9Cl (±0.18 kcal/mol)

C=C(C)/C=C/C=C\Cl: 0.0
C=C(C)/C=C/C=C/Cl: 0.6
C=C(C)/C=C\C=C/Cl: 4.5
C=C(C)/C=C\C=C\Cl: 4.7

### C5H10ClNO (±0.18 kcal/mol)

C/N=C(\CCl)CCO: 0.0
C/N=C(/CCl)CCO: 2.1

### C10H15N3O3 (±0.3 kcal/mol)

CN[C@@H]1CCCC[C@@H]1OC(=O)c1ncno1: 0.0
CN[C@@H]1CCCC[C@H]1OC(=O)c1ncno1: 0.2